## Computed geometry (isolated molecules, Å, at the energy minimum)

33
C12H9N9OS2
O -2.174 2.762 1.606
N 2.027 -2.292 -1.201
N -2.422 -0.003 3.778
H -4.081 0.420 5.030
H 0.459 1.501 -1.453
C -1.794 0.649 2.731
N 2.739 -3.330 -1.370
C 0.652 0.452 -1.221
N 2.391 1.008 -2.778
N 3.481 0.763 -3.540
C 1.866 0.065 -2.020
H 1.134 -0.684 0.566
H -1.392 2.415 1.135
C 2.440 -1.220 -1.966
C -3.530 1.912 3.470
H -4.245 2.706 3.584
C 3.549 -1.480 -2.758
S 4.005 -3.096 -2.502
N -0.528 -1.131 -2.704
C -0.545 -0.345 -1.655
C -2.480 1.845 2.534
N -1.738 -1.709 -2.918
C 0.919 0.354 0.290
C -3.459 0.753 4.218
H -0.233 -0.784 2.256
H 4.900 -0.541 -4.197
C -0.674 0.183 1.994
N -2.657 -1.386 -2.093
S -2.086 -0.315 -0.934
H 1.803 0.960 0.499
C 4.041 -0.428 -3.551
N -0.207 0.891 1.021
H -2.159 -0.896 4.147
SMILES: Oc1cc[nH]c1/C=N/C[C@H](c1nnns1)c1nncc2snnc12

33
C12H9N9OS2
C -1.609 1.492 2.796
C 3.264 1.652 -1.556
C -1.650 -1.789 1.175
H -2.480 -2.468 1.349
N -0.631 -2.367 -4.257
C 2.859 2.769 -0.802
H -1.239 2.500 2.860
C 1.122 0.706 -1.042
N -0.221 -1.191 -4.543
N -1.114 0.637 1.872
C -1.779 -0.582 1.957
H -0.863 0.136 -0.764
H -3.145 1.274 4.354
C -0.140 -1.028 -2.346
N 0.830 1.772 -0.316
H -0.487 0.954 1.144
N 1.694 2.800 -0.190
C 2.380 0.587 -1.660
C -2.695 -0.439 2.996
H -4.095 -1.123 4.079
C 0.073 -0.366 -1.020
C -2.587 0.856 3.534
N 2.879 -0.501 -2.348
H 3.488 3.637 -0.667
H 1.227 -1.992 -0.208
O -3.514 -1.448 3.390
C 0.391 -1.365 0.106
H 0.703 -0.810 0.996
S 4.688 1.232 -2.380
N 0.065 -0.401 -3.477
N -0.758 -2.208 0.348
S -0.711 -2.607 -2.601
N 4.056 -0.320 -2.779
SMILES: Oc1cc[nH]c1/C=N\C[C@H](c1nnns1)c1nncc2snnc12

17
C4H9ClO3
H -2.468 -1.964 -1.685
O 0.897 -1.195 -0.863
C -1.445 -0.810 -0.478
C 1.734 1.035 0.622
H -0.073 0.570 -1.345
O -1.643 -1.480 -1.720
H -1.477 -1.519 0.354
C 0.349 0.438 0.749
Cl 2.199 1.813 2.166
C -0.063 -0.200 -0.565
H 2.472 0.271 0.404
H -2.188 -0.029 -0.321
H 1.751 1.811 -0.139
H -0.304 1.916 1.807
H 0.369 -0.337 1.523
O -0.620 1.423 1.044
H 0.508 -1.743 -1.552
SMILES: OC[C@H](O)[C@H](O)CCl

17
C4H9ClO3
O 1.264 1.963 -0.080
H 0.662 1.512 -2.015
O -1.438 1.314 -0.579
O -1.615 -0.846 1.101
H -0.093 0.418 1.467
H 0.731 -1.836 1.853
C 0.842 1.026 -1.052
H 1.711 -1.035 0.607
H 0.527 2.566 0.052
C -0.335 -0.351 0.733
Cl 0.397 -2.788 -0.262
H -2.165 0.942 -0.070
C 0.727 -1.421 0.850
H -1.763 -1.658 0.603
H -0.678 -0.437 -1.389
H 1.654 0.314 -1.183
C -0.429 0.318 -0.634
SMILES: OC[C@H](O)[C@@H](O)CCl

28
C8H14O5S
H -1.695 0.441 -1.146
C -0.508 -0.830 0.147
S 0.779 -0.438 2.488
H -0.190 -3.155 -3.848
O 0.379 0.409 -3.162
H -1.324 2.040 0.903
H 0.446 -1.353 0.078
C -0.647 0.154 -1.014
O -0.377 -1.615 -2.560
C -0.151 -0.316 -2.352
C 0.059 -2.101 -3.839
C -0.361 1.529 0.907
O 2.028 -0.041 1.902
O -0.169 2.559 -1.258
C -0.534 0.081 1.403
H 1.337 0.224 4.627
H 0.599 1.573 3.727
H 1.130 -1.957 -3.948
O 0.555 -1.817 2.818
H 0.114 2.384 -2.162
H 0.333 2.114 1.506
C 0.532 0.514 3.956
H 1.183 1.167 -0.544
H -1.288 -1.583 0.174
H -1.452 -0.055 1.974
H -0.430 0.257 4.389
C 0.111 1.389 -0.531
H -0.457 -1.574 -4.636
SMILES: COC(=O)[C@H]1C[C@@H](S(C)(=O)=O)C[C@@H]1O